Electron affinities of radicals, calculated (isolated molecules, 298.15 K, ±0.03 eV)

| radical | anion | electron affinity (eV) |
| --- | --- | --- |
| O=C([N]c1cc[nH]c1)C1CCNCN1 | O=C([N-]c1cc[nH]c1)C1CCNCN1 | 2.445 |
| O=C(NC1=C[N]C=C1)C1CCNCN1 | O=C(Nc1cc[n-]c1)C1CCNCN1 | 2.159 |
| O=C(Nc1cc[nH]c1)C1CC[N]CN1 | O=C(Nc1cc[nH]c1)C1CC[N-]CN1 | 1.331 |
| O=C(Nc1cc[nH]c1)C1CCNC[N]1 | O=C(Nc1cc[nH]c1)C1CCNC[N-]1 | 1.700 |
| O=C([N]c1cc[nH]c1NO)c1[nH]cnc1B(O)O | O=C([N-]c1cc[nH]c1NO)c1[nH]cnc1B(O)O | 2.850 |
| O=C(NC1=C(NO)[N]C=C1)c1[nH]cnc1B(O)O | O=C(Nc1cc[n-]c1NO)c1[nH]cnc1B(O)O | 2.355 |
| O=C(Nc1cc[nH]c1[N]O)c1[nH]cnc1B(O)O | O=C(Nc1cc[nH]c1[N-]O)c1[nH]cnc1B(O)O | 1.855 |
| [O]Nc1[nH]ccc1NC(=O)c1[nH]cnc1B(O)O | O=C(Nc1cc[nH]c1N[O-])c1[nH]cnc1B(O)O | 1.278 |
| O=C(Nc1cc[nH]c1NO)C1=C(B(O)O)N=C[N]1 | O=C(Nc1cc[nH]c1NO)c1[n-]cnc1B(O)O | 3.734 |
| [O]B(O)c1nc[nH]c1C(=O)Nc1cc[nH]c1NO | O=C(Nc1cc[nH]c1NO)c1[nH]cnc1B([O-])O | 4.689 |
| O=C([N]c1ccc([N+](=O)[O-])s1)c1cccc2ccccc12 | O=C([N-]c1ccc([N+](=O)[O-])s1)c1cccc2ccccc12 | 3.524 |
| O=C([N]c1ccc2c(c1)CCSCC2)c1cncnc1 | O=C([N-]c1ccc2c(c1)CCSCC2)c1cncnc1 | 3.279 |
| O=C([N]c1ccc2c(c1)OCCC2)c1nccc2ncncc12 | O=C([N-]c1ccc2c(c1)OCCC2)c1nccc2ncncc12 | 3.058 |
| O=C([N]c1ccc2c(c1)ncn2B(O)O)C1(Br)CC1 | O=C([N-]c1ccc2c(c1)ncn2B(O)O)C1(Br)CC1 | 2.929 |
| [O]B(O)n1cnc2cc(NC(=O)C3(Br)CC3)ccc21 | O=C(Nc1ccc2c(c1)ncn2B([O-])O)C1(Br)CC1 | 4.234 |
| O=C([N]c1ccc2ccccc2c1)c1cc2cnnnc2cn1 | O=C([N-]c1ccc2ccccc2c1)c1cc2cnnnc2cn1 | 3.312 |
| O=C([N]c1ccc2ccccc2n1)c1scnc1F | O=C([N-]c1ccc2ccccc2n1)c1scnc1F | 3.647 |